Computed conformers (isolated molecules, atoms numbered as in the SMILES, hydrogens last, ±0.4 kJ/mol)

**N#CCS[C@H]1C[C@H]2CCCN[C@@H]2O1**

conformer	shape	ΔE (kJ/mol)
1	C2-C3-S4-C5 -66°; C3-S4-C5-C6 -179°; C6 on C7 equatorial; O13 on C12 equatorial	0.0
2	C2-C3-S4-C5 79°; C3-S4-C5-C6 -159°; C6 on C7 equatorial; O13 on C12 equatorial	1.5
3	C2-C3-S4-C5 175°; C3-S4-C5-C6 -180°; C6 on C7 equatorial; O13 on C12 equatorial	5.6
4	C2-C3-S4-C5 73°; C3-S4-C5-C6 -80°; C6 on C7 equatorial; O13 on C12 equatorial	7.3

**N#CCS[C@H]1C[C@@H]2CCCN[C@H]2O1**

conformer	shape	ΔE (kJ/mol)
1	C2-C3-S4-C5 -63°; C3-S4-C5-C6 -171°; C6 on C7 equatorial; O13 on C12 equatorial	0.0
2	C2-C3-S4-C5 81°; C3-S4-C5-C6 -66°; C6 on C7 equatorial; O13 on C12 equatorial	0.7
3	C2-C3-S4-C5 178°; C3-S4-C5-C6 -170°; C6 on C7 equatorial; O13 on C12 equatorial	7.6
4	C2-C3-S4-C5 84°; C3-S4-C5-C6 -167°; C6 on C7 equatorial; O13 on C12 equatorial	10.4
5	C2-C3-S4-C5 -66°; C3-S4-C5-C6 91°; C6 on C7 equatorial; O13 on C12 equatorial	10.5